Distorted molecules, computed positions (Å) and forces (eV/Å, ±0.009). Atoms in the order of the SMILES, hydrogens last

OCC[C@@H]1N[C@H]1S

Energy above the relaxed shape: 4.322 eV

atom x y z Fx Fy Fz
O1 0.909 -0.548 2.231 6.485 -1.104 4.144
C2 -0.277 -0.418 1.980 -14.170 2.995 2.343
C3 -0.892 0.626 0.854 3.657 -10.776 -1.124
C4 -0.352 -0.221 -0.418 -0.292 2.946 -0.929
N5 1.134 -0.275 -0.696 -0.501 -4.635 -1.989
C6 0.262 0.501 -1.570 0.843 2.574 -0.368
S7 -0.069 0.139 -3.379 -2.645 -0.745 2.793
H8 1.349 -0.363 1.479 3.268 0.746 -3.859
H9 -0.880 -1.373 1.893 0.569 0.675 -0.268
H10 -0.937 0.128 3.062 1.783 -1.551 -2.386
H11 -0.370 1.416 0.846 2.710 6.626 0.201
H12 -1.868 0.425 0.741 -3.637 0.664 0.442
H13 -0.997 -0.944 -0.864 -0.194 -1.134 0.603
H14 1.246 -1.273 -1.265 0.032 2.975 2.064
H15 0.569 1.571 -1.379 -0.926 -1.021 -0.677
H16 1.089 0.435 -3.717 3.017 0.764 -0.992

NC(=O)[C@@H]1NC(=O)[C@H]1C1CC1

Energy above the relaxed shape: 2.068 eV

atom x y z Fx Fy Fz
N1 -2.861 1.372 -1.120 5.470 -5.034 0.019
C2 -1.434 1.361 -1.436 -4.434 4.564 0.087
O3 -0.904 2.367 -1.910 -0.172 -1.760 0.320
C4 -0.726 0.217 -0.959 4.763 -1.405 -2.676
N5 -1.378 -0.986 -0.561 -0.399 -0.558 1.585
C6 -0.766 -1.021 0.682 0.846 -4.028 4.159
O7 -0.689 -1.912 1.636 -0.712 3.989 -4.651
C8 -0.075 0.308 0.455 2.857 -1.023 -1.468
C9 1.522 0.354 0.529 -2.977 -6.302 1.687
C10 2.180 -0.432 1.700 -3.364 -1.758 -2.686
C11 2.216 -1.052 0.264 -1.300 1.507 0.988
H12 -3.056 0.525 -0.563 -0.852 1.346 -0.458
H13 -3.355 2.171 -1.198 -1.878 2.714 -0.053
H14 0.130 0.041 -1.818 -1.811 0.254 2.152
H15 -1.648 -1.778 -1.104 -0.242 -0.270 -0.320
H16 -0.393 1.093 1.019 -1.377 2.136 1.609
H17 1.992 1.157 0.164 1.430 2.939 -1.244
H18 1.491 -1.012 2.361 0.705 0.900 -0.489
H19 3.019 -0.010 2.093 2.147 0.781 0.996
H20 3.085 -1.000 -0.330 1.064 0.143 -0.248
H21 1.604 -1.937 -0.010 0.236 0.865 0.693

CC(C)/C=C/B(O)O

Energy above the relaxed shape: 0.162 eV

atom x y z Fx Fy Fz
C1 2.153 -0.824 -0.656 0.002 0.025 0.037
C2 0.637 -0.861 -0.840 0.032 0.005 -0.023
C3 0.271 -0.591 -2.298 -0.022 0.013 -0.001
C4 -0.019 0.146 0.052 -0.049 -0.188 0.022
C5 -0.903 -0.125 1.022 -0.580 -2.360 0.346
B6 -1.548 0.977 1.899 -0.080 -0.064 0.083
O7 -1.196 2.284 1.683 0.019 -0.002 -0.030
O8 -2.449 0.587 2.854 -0.008 0.027 0.010
H9 2.639 -1.550 -1.307 0.006 -0.016 -0.012
H10 2.543 0.165 -0.906 -0.005 -0.006 -0.003
H11 2.430 -1.043 0.375 -0.004 0.000 -0.020
H12 0.272 -1.853 -0.562 -0.006 0.016 0.010
H13 -0.807 -0.647 -2.449 0.011 -0.001 -0.004
H14 0.751 -1.313 -2.959 0.002 -0.002 0.006
H15 0.601 0.407 -2.595 0.003 -0.005 -0.001
H16 0.260 1.183 -0.124 -0.013 0.018 0.016
H17 -1.203 -1.266 1.209 0.676 2.576 -0.425
H18 -1.633 2.922 2.247 0.002 -0.015 0.005
H19 -2.826 1.298 3.374 0.014 -0.020 -0.017

C[S@@](=O)/C=C/[C@@H](S)C=O

Energy above the relaxed shape: 0.100 eV

atom x y z Fx Fy Fz
C1 -2.984 0.825 0.662 -0.057 0.021 0.519
S2 -2.256 -0.569 -0.154 -0.826 -0.386 -1.949
O3 -2.363 -0.267 -1.631 0.204 -0.335 1.234
C4 -0.602 -0.310 0.315 0.388 0.239 0.409
C5 0.324 -0.075 -0.603 0.079 0.345 -0.970
C6 1.793 0.134 -0.364 -0.246 -0.137 0.401
S7 2.113 0.632 1.373 -0.218 -0.057 -0.269
C8 2.510 -1.168 -0.576 0.026 -0.886 0.366
O9 3.460 -1.306 -1.295 0.386 0.195 -0.390
H10 -4.056 0.793 0.454 0.244 0.080 -0.051
H11 -2.503 1.719 0.294 -0.063 0.280 -0.200
H12 -2.811 0.728 1.731 -0.063 0.002 0.125
H13 -0.406 -0.399 1.369 0.095 0.040 0.304
H14 -0.018 -0.054 -1.652 0.223 0.055 0.523
H15 2.232 0.848 -1.049 -0.158 0.246 -0.079
H16 3.441 0.595 1.261 0.148 0.010 0.002
H17 2.134 -2.037 0.003 -0.161 0.290 0.025

COC[C@@H]1C[C@@H]1c1ccccc1

Energy above the relaxed shape: 0.512 eV

atom x y z Fx Fy Fz
C1 -0.532 -2.749 -1.523 -2.088 -0.362 0.989
O2 0.464 -1.803 -1.453 1.077 0.320 0.447
C3 0.938 -1.662 -0.117 2.174 0.232 -1.261
C4 2.034 -0.584 -0.107 -2.975 -1.044 0.791
C5 2.286 0.127 1.171 1.275 -0.046 0.594
C6 1.575 0.816 0.074 0.809 1.859 -1.086
C7 0.158 1.203 0.198 -1.123 -0.323 -0.893
C8 -0.361 1.668 1.372 -0.919 1.310 2.975
C9 -1.731 2.083 1.532 1.009 -1.133 -2.808
C10 -2.573 1.961 0.385 0.115 0.168 2.085
C11 -2.070 1.458 -0.798 0.359 0.112 -0.125
C12 -0.738 1.107 -0.893 1.105 -0.580 -0.586
H13 -0.839 -2.835 -2.565 -0.128 0.054 0.157
H14 -1.428 -2.414 -0.858 1.124 -0.584 -1.148
H15 -0.243 -3.758 -1.162 0.151 0.462 -0.111
H16 1.379 -2.597 0.239 -0.105 -0.235 -0.086
H17 0.140 -1.405 0.511 -1.262 0.499 1.072
H18 2.804 -0.789 -0.754 1.711 -0.253 -1.332
H19 1.710 -0.203 2.008 -0.308 -0.059 0.434
H20 3.322 0.389 1.419 -0.572 -0.004 -0.175
H21 2.156 1.588 -0.486 -0.359 -0.775 0.547
H22 0.293 1.769 2.292 -0.705 -0.213 -1.277
H23 -2.096 2.442 2.459 -0.216 0.233 0.623
H24 -3.638 2.170 0.477 0.278 0.157 -0.056
H25 -2.713 1.365 -1.654 -0.123 -0.099 -0.192
H26 -0.339 0.675 -1.822 -0.309 0.305 0.424

CN(Cc1ccc(Cl)cc1)[N+](=O)[O-]

Energy above the relaxed shape: 0.319 eV

atom x y z Fx Fy Fz
C1 -1.698 -1.485 -1.110 0.458 0.051 2.100
N2 -1.935 -0.095 -0.706 -0.084 0.309 -2.108
C3 -1.470 0.432 0.560 1.340 -2.805 0.522
C4 0.042 0.328 0.713 -0.186 1.209 -0.642
C5 0.620 -0.755 1.329 0.964 -1.294 0.681
C6 2.019 -0.897 1.413 -0.620 1.083 -0.551
C7 2.800 0.121 0.859 0.750 -0.763 0.551
Cl8 4.538 0.006 0.987 -0.171 -0.091 -0.011
C9 2.280 1.237 0.254 -2.341 -0.526 0.232
C10 0.870 1.339 0.179 0.776 -0.369 0.170
N11 -1.771 0.770 -1.790 -0.622 1.745 -0.378
O12 -1.699 2.011 -1.528 0.037 -2.366 -0.551
O13 -1.828 0.288 -2.932 0.276 0.559 1.584
H14 -1.875 -2.043 -0.173 0.113 -0.015 -0.531
H15 -0.666 -1.651 -1.419 -0.048 0.030 -0.118
H16 -2.386 -1.812 -1.852 -0.444 0.023 -0.508
H17 -1.937 -0.229 1.311 0.057 0.528 -0.161
H18 -1.775 1.413 0.653 -0.869 1.850 0.211
H19 0.021 -1.551 1.788 0.041 0.401 -0.263
H20 2.491 -1.729 1.893 0.048 -0.276 0.148
H21 2.899 1.992 -0.133 0.663 0.761 -0.402
H22 0.443 2.207 -0.303 -0.138 -0.046 0.027